## Bond dissociation enthalpies of CN(C)C1C(=O)NC(=O)C1C(=O)O (calculated, gas phase, 298.15 K, from a machine-learned potential, ±2 kJ/mol)

bond	radicals formed	bond dissociation enthalpy (kJ/mol)
C-N	C[N]C + O=C1[CH]C(C(=O)O)C(=O)N1	309.5
C-N	methyl radical ([CH3]) + C[N]C1C(=O)NC(=O)C1C(=O)O	323.0
C-H	CN(C)[C]1C(=O)NC(=O)C1C(=O)O + hydrogen atom ([H])	332.8
C-C	CN(C)C1[CH]C(=O)NC1=O + O=[C]O	355.1
C-H	[CH2]N(C)C1C(=O)NC(=O)C1C(=O)O + hydrogen atom ([H])	384.0
C-H	CN(C)C1[C](C(=O)O)C(=O)NC1=O + hydrogen atom ([H])	384.6
N-H	CN(C)C1C(=O)[N]C(=O)C1C(=O)O + hydrogen atom ([H])	426.4
C-O	CN(C)C1C(=O)NC(=O)C1[C]=O + hydroxyl radical ([OH])	462.6
O-H	CN(C)C1C(=O)NC(=O)C1C([O])=O + hydrogen atom ([H])	465.1